Calculated bond lengths and angles of COC(=O)[C@@H]1[C@@H](C=O)[C@@H](SCC(=O)O)OC[C@@H]1S (isolated molecules, atoms numbered as in the SMILES, hydrogens last)

bond: length (Å)
C1-O2: 1.435
O2-C3: 1.337
C3=O4: 1.204
C3-C5: 1.512
C5-C6: 1.522
C6-C7: 1.518
C7=O8: 1.205
C6-C9: 1.532
C9-S10: 1.826
S10-C11: 1.802
C11-C12: 1.509
C12=O13: 1.201
C12-O14: 1.346
C9-O15: 1.409
O15-C16: 1.422
C16-C17: 1.520
C17-S18: 1.821
C17-C5: 1.537

angle: value (degrees)
C1-O2-C3: 114.4
O2-C3-O4: 124.1
O2-C3-C5: 111.7
O4-C3-C5: 124.2
C3-C5-C6: 110.3
C3-C5-C17: 112.4
C6-C5-C17: 110.3
C5-C6-C7: 114.6
C5-C6-C9: 110.2
C7-C6-C9: 109.5
C6-C7-O8: 121.7
C6-C9-S10: 109.9
C6-C9-O15: 111.6
S10-C9-O15: 112.8